Calculated geometry and vibrations (isolated molecules, Å, at the energy minimum):

**COCC[C@H](CC=O)Oc1ccccc1, C12H16O3**

Frequencies (harmonic, cm-1): 23, 38, 45, 66, 86, 106, 142, 144, 178, 210, 244, 279, 304, 316, 366, 422, 432, 465, 496, 515, 586, 602, 622, 709, 764, 785, 804, 848, 872, 899, 920, 959, 986, 1000, 1002, 1017, 1038, 1049, 1062, 1103, 1122, 1129, 1145, 1169, 1171, 1190, 1198, 1207, 1244, 1261, 1270, 1278, 1316, 1328, 1355, 1361, 1408, 1410, 1424, 1430, 1456, 1470, 1482, 1490, 1501, 1513, 1531, 1534, 1636, 1649, 1776, 2951, 2989, 2997, 3025, 3035, 3047, 3054, 3083, 3100, 3119, 3140, 3182, 3189, 3202, 3208, 3212
Zero-point energy: 163.7 kcal/mol
Entropy at 298.15 K (vibrations below 60 cm^-1 counted as 60): 520.7 J/(mol K)
Rotational constants (GHz): 0.561, 0.522, 0.316

31
C12H16O3
C 2.245 -2.334 1.330
O 2.184 -0.953 1.052
C 1.330 -0.283 1.958
C 1.258 1.173 1.560
C 0.567 1.401 0.227
C 0.562 2.878 -0.150
C -0.048 3.112 -1.505
O 0.485 3.753 -2.378
O -0.804 0.998 0.332
C -1.262 -0.059 -0.406
C -0.462 -1.105 -0.860
C -1.047 -2.142 -1.583
C -2.409 -2.153 -1.847
C -3.200 -1.107 -1.377
C -2.633 -0.063 -0.662
H 2.917 -2.783 0.605
H 1.256 -2.795 1.244
H 2.630 -2.514 2.338
H 1.722 -0.379 2.976
H 0.331 -0.736 1.938
H 2.271 1.578 1.510
H 0.713 1.726 2.328
H 1.064 0.824 -0.553
H -0.037 3.411 0.594
H 1.573 3.285 -0.147
H -1.036 2.651 -1.672
H 0.596 -1.127 -0.641
H -0.422 -2.952 -1.936
H -2.851 -2.963 -2.408
H -4.263 -1.100 -1.575
H -3.232 0.758 -0.295

**COCC[C@H](CC=O)c1ccccc1, C12H16O2**

Frequencies (harmonic, cm-1): 31, 35, 61, 80, 94, 107, 148, 166, 211, 222, 251, 274, 305, 365, 410, 427, 526, 556, 574, 628, 696, 710, 714, 773, 796, 859, 879, 898, 915, 939, 986, 990, 1004, 1018, 1048, 1053, 1077, 1102, 1118, 1128, 1172, 1173, 1187, 1200, 1202, 1222, 1248, 1255, 1287, 1306, 1334, 1353, 1362, 1388, 1407, 1420, 1429, 1452, 1479, 1481, 1489, 1500, 1512, 1528, 1533, 1632, 1653, 1783, 2915, 2977, 2991, 3012, 3016, 3030, 3045, 3051, 3085, 3104, 3138, 3168, 3174, 3186, 3194, 3206
Zero-point energy: 160.8 kcal/mol
Entropy at 298.15 K (vibrations below 60 cm^-1 counted as 60): 502.2 J/(mol K)
Rotational constants (GHz): 0.783, 0.528, 0.370

30
C12H16O2
C -0.372 3.514 0.376
O 0.164 2.314 0.879
C 1.051 1.720 -0.045
C 1.544 0.411 0.529
C 0.405 -0.559 0.865
C 0.953 -1.872 1.415
C 1.572 -1.776 2.782
O 1.557 -0.791 3.480
C -0.481 -0.799 -0.334
C -0.005 -1.469 -1.463
C -0.817 -1.661 -2.575
C -2.124 -1.184 -2.576
C -2.609 -0.513 -1.459
C -1.791 -0.322 -0.350
H -0.942 3.336 -0.542
H -1.031 3.922 1.136
H 0.419 4.240 0.159
H 1.896 2.392 -0.237
H 0.532 1.554 -0.998
H 2.119 0.610 1.433
H 2.216 -0.050 -0.202
H -0.199 -0.093 1.644
H 1.699 -2.312 0.744
H 0.159 -2.623 1.493
H 2.049 -2.705 3.144
H 1.011 -1.843 -1.480
H -0.431 -2.182 -3.440
H -2.757 -1.334 -3.439
H -3.622 -0.137 -1.451
H -2.165 0.213 0.514

**COc1ccc([C@H](CC=O)CC(F)(F)F)cc1, C12H13F3O2**

Frequencies (harmonic, cm-1): 23, 33, 48, 62, 80, 94, 129, 160, 170, 196, 210, 220, 266, 293, 344, 370, 410, 424, 450, 471, 540, 547, 558, 567, 648, 653, 685, 717, 743, 780, 825, 834, 842, 861, 917, 949, 963, 975, 976, 1030, 1081, 1085, 1108, 1128, 1146, 1181, 1183, 1198, 1213, 1220, 1251, 1269, 1289, 1298, 1327, 1338, 1348, 1375, 1400, 1417, 1422, 1451, 1458, 1480, 1482, 1507, 1518, 1556, 1631, 1666, 1779, 2928, 3022, 3023, 3057, 3067, 3079, 3090, 3131, 3160, 3166, 3176, 3206, 3220
Zero-point energy: 146.1 kcal/mol
Entropy at 298.15 K (vibrations below 60 cm^-1 counted as 60): 544.0 J/(mol K)
Rotational constants (GHz): 0.709, 0.265, 0.219

30
C12H13F3O2
C -2.876 2.746 -2.857
O -2.997 1.460 -2.282
C -1.929 0.995 -1.583
C -0.732 1.683 -1.418
C 0.295 1.101 -0.674
C 0.155 -0.150 -0.091
C 1.281 -0.763 0.707
C 1.719 -2.090 0.087
C 3.051 -2.599 0.565
O 3.774 -2.010 1.331
C 0.924 -0.984 2.181
C 0.713 0.285 2.964
F 0.565 0.014 4.269
F 1.752 1.122 2.850
F -0.377 0.960 2.582
C -1.058 -0.824 -0.270
C -2.087 -0.266 -1.004
H -3.819 2.940 -3.355
H -2.065 2.778 -3.587
H -2.705 3.505 -2.091
H -0.585 2.660 -1.850
H 1.220 1.648 -0.541
H 2.138 -0.089 0.673
H 1.791 -1.994 -1.001
H 0.978 -2.878 0.256
H 3.357 -3.575 0.148
H 1.735 -1.513 2.680
H 0.013 -1.575 2.279
H -1.207 -1.801 0.175
H -3.024 -0.785 -1.143